**Computed conformers (isolated molecules, atoms numbered as in the SMILES, hydrogens last, from a machine-learned potential, ±0.1 kcal/mol)**

**O=[N+]([O-])CN/C=C/n1ncc2c1C[C@@H](Br)O2**

conformer,shape,energy above the lowest (kcal/mol)
1,O1-N2-C4-N5 40°; N2-C4-N5-C6 65°; C4-N5-C6-C7 7°; C6-C7-N8-N9 -5°,0.00
2,O1-N2-C4-N5 139°; N2-C4-N5-C6 -64°; C4-N5-C6-C7 -6°; C6-C7-N8-N9 7°,0.23
3,O1-N2-C4-N5 159°; N2-C4-N5-C6 -72°; C4-N5-C6-C7 138°; C6-C7-N8-N9 -3°,1.12
4,O1-N2-C4-N5 26°; N2-C4-N5-C6 69°; C4-N5-C6-C7 -145°; C6-C7-N8-N9 160°,1.69
5,O1-N2-C4-N5 -28°; N2-C4-N5-C6 -70°; C4-N5-C6-C7 139°; C6-C7-N8-N9 -171°,1.73

**O=[N+]([O-])CN/C=C\n1ncc2c1C[C@@H](Br)O2**

conformer,shape,energy above the lowest (kcal/mol)
1,O1-N2-C4-N5 5°; N2-C4-N5-C6 74°; C4-N5-C6-C7 -159°; C6-C7-N8-N9 -2°; hydrogen bond N5-H···N9 2.02 Å,0.00
2,O1-N2-C4-N5 -173°; N2-C4-N5-C6 72°; C4-N5-C6-C7 -154°; C6-C7-N8-N9 -6°; hydrogen bond N5-H···N9 2.01 Å,0.01
3,O1-N2-C4-N5 173°; N2-C4-N5-C6 -73°; C4-N5-C6-C7 158°; C6-C7-N8-N9 1°; hydrogen bond N5-H···N9 2.01 Å,0.18
4,O1-N2-C4-N5 176°; N2-C4-N5-C6 -74°; C4-N5-C6-C7 161°; C6-C7-N8-N9 -2°; hydrogen bond N5-H···N9 2.02 Å,0.19
5,O1-N2-C4-N5 -89°; N2-C4-N5-C6 71°; C4-N5-C6-C7 -158°; C6-C7-N8-N9 -1°; hydrogen bond N5-H···N9 2.02 Å,1.10

**C=CCC/C(CF)=N\O**

conformer,shape,energy above the lowest (kcal/mol)
1,C1-C2-C3-C4 117°; C2-C3-C4-C5 -65°; C3-C4-C5-C6 100°; C4-C5-C6-F7 57°; C5-N8-O9-H19 -177°,0.00
2,C1-C2-C3-C4 -7°; C2-C3-C4-C5 -64°; C3-C4-C5-C6 -44°; C4-C5-C6-F7 -51°; C5-N8-O9-H19 180°,0.17
3,C1-C2-C3-C4 -116°; C2-C3-C4-C5 -179°; C3-C4-C5-C6 -101°; C4-C5-C6-F7 53°; C5-N8-O9-H19 179°,0.28
4,C1-C2-C3-C4 118°; C2-C3-C4-C5 179°; C3-C4-C5-C6 -100°; C4-C5-C6-F7 52°; C5-N8-O9-H19 179°,0.40
5,C1-C2-C3-C4 1°; C2-C3-C4-C5 180°; C3-C4-C5-C6 -100°; C4-C5-C6-F7 54°; C5-N8-O9-H19 179°,0.55

**CC(C)(C)CC#CCCc1ccccc1**

conformer,shape,energy above the lowest (kcal/mol)
1,C1-C2-C5-C6 -60°; C7-C8-C9-C10 64°; C8-C9-C10-C11 85°,0.00
2,C1-C2-C5-C6 61°; C7-C8-C9-C10 55°; C8-C9-C10-C11 55°,0.11
3,C1-C2-C5-C6 59°; C7-C8-C9-C10 -62°; C8-C9-C10-C11 93°,0.60
4,C1-C2-C5-C6 -180°; C7-C8-C9-C10 -180°; C8-C9-C10-C11 88°,0.83
5,C1-C2-C5-C6 61°; C7-C8-C9-C10 -180°; C8-C9-C10-C11 89°,0.86